Enthalpies of isomers, calculated (isolated molecules, 298.15 K)

C12H11F3O3 (±0.012 eV)

isomer	ΔH relative to the lowest isomer listed (eV)
O=C(/C=C/CO)OCc1ccc(C(F)(F)F)cc1	0.000
O=C(/C=C\CO)OCc1ccc(C(F)(F)F)cc1	0.034

C5H4N4 (±0.018 eV)

isomer	ΔH relative to the lowest isomer listed (eV)
c1ncc2nc[nH]c2n1	0.000
c1ncc2[nH]ncc2n1	0.895
c1nncc2[nH]ncc12	1.768

C6H8FNOS (±0.009 eV)

isomer	ΔH relative to the lowest isomer listed (eV)
C=C[C@H](S/C=C\F)C(N)=O	0.000
C=C[C@H](S/C=C/F)C(N)=O	0.017

C10H14N2O3 (±0.03 eV)

isomer	ΔH relative to the lowest isomer listed (eV)
CC(=O)N[C@]1(C(=O)O)CCCC[C@@H]1C#N	0.000
Nc1ccc(C[C@](N)(O)CC(=O)O)cc1	0.046
COc1ccc([C@](N)(O)CC(N)=O)cc1	0.676
CC(=O)NCC(=O)N(C)Cc1ccco1	1.201
COC(=O)C[C@](C)(c1ncc[nH]1)[C@@H]1CO1	1.938
COc1cc(CC/C=N/O)c(CO)cn1	3.111
NCC[C@H](CO)c1ccc([N+](=O)[O-])cc1	3.997
CN(C)COCc1ccc([N+](=O)[O-])cc1	4.697

C7H6F3NO2 (±0.02 eV)

isomer	ΔH relative to the lowest isomer listed (eV)
CC(=O)Oc1ccc(C(F)(F)F)[nH]1	0.000
OCc1ccc(OC(F)(F)F)nc1	0.272
CC(=O)Nc1cocc1C(F)(F)F	0.298
CNC(=O)c1occc1C(F)(F)F	0.370
CC(=O)Cc1cc(C(F)(F)F)on1	1.593
FC(F)(F)Oc1cc(C2CC2)no1	2.506

C7H10O2S (±0.009 eV)

isomer	ΔH relative to the lowest isomer listed (eV)
CS[C@H]1CC[C@H](C=O)C1=O	0.000
CS[C@H]1CC[C@@H](C=O)C1=O	0.007